Geometry and vibrations, computed (gas phase, Å, at the energy minimum):

**CC(C)[C@]12CCCCN[C@@H]1[C@H](S(N)(=O)=O)NCC2, C12H25N3O2S**

Vibrational wavenumbers, cm⁻¹: 47, 76, 102, 125, 134, 159, 160, 205, 213, 224, 247, 253, 287, 296, 304, 309, 319, 339, 344, 371, 403, 413, 426, 439, 468, 488, 522, 536, 544, 580, 598, 636, 656, 672, 716, 743, 778, 802, 830, 880, 889, 902, 911, 930, 938, 967, 971, 981, 1001, 1020, 1025, 1076, 1090, 1094, 1101, 1110, 1129, 1160, 1171, 1172, 1192, 1197, 1205, 1209, 1231, 1244, 1258, 1272, 1296, 1309, 1320, 1337, 1356, 1357, 1370, 1376, 1383, 1387, 1393, 1397, 1399, 1406, 1410, 1418, 1421, 1478, 1487, 1491, 1496, 1498, 1503, 1509, 1518, 1519, 1523, 1532, 1535, 1593, 2938, 2959, 3003, 3025, 3029, 3029, 3032, 3034, 3036, 3039, 3056, 3058, 3079, 3088, 3089, 3096, 3102, 3116, 3120, 3123, 3159, 3525, 3549, 3575, 3635
Zero-point energy: 241.0 kcal/mol
Entropy at 298.15 K (vibrations below 60 cm^-1 counted as 60): 549.2 J/(mol K)
Rotational constants (GHz): 0.559, 0.343, 0.296

43
CC(C)[C@]12CCCCN[C@@H]1[C@H](S(N)(=O)=O)NCC2 C12H25N3O2S
S 1.9677 -0.5910 -2.0899
C -1.9239 -0.5753 -0.6249
H -2.1279 1.3001 1.5144
H -1.4048 3.2221 -1.4920
C 0.7946 -1.4789 -0.9930
H 1.1406 2.1157 0.8047
H 0.1305 1.4543 2.6836
C -0.5566 0.6217 2.8145
H -1.1049 -0.2185 -2.5998
H 2.3270 -0.2361 2.9441
C 0.2599 2.5468 0.3412
H -0.0902 -1.6612 0.8404
O 1.3076 0.3179 -2.9775
H -0.4126 -1.5066 3.0612
H 1.4431 -2.3043 -0.6845
H 0.4577 -0.6081 4.2745
H -2.1731 1.7071 -1.9338
H -0.3880 2.9510 1.1212
C 0.3324 -0.7934 0.3134
H -2.2184 -1.4587 -0.0524
C -1.4093 -1.0580 -1.9678
O 3.1022 -0.1753 -1.3156
H 3.3317 -2.2175 -2.7818
H 2.3142 -0.2899 0.6023
H 0.1555 1.2944 -1.3662
C 1.5388 -0.7980 2.4409
H -2.1138 -0.4152 1.8171
H -0.0042 -2.4601 -2.5730
N 1.4347 -0.2632 1.0948
C -0.8580 0.1915 0.1848
C -1.7128 2.2490 -1.1097
C -0.4919 1.5321 -0.5240
C 0.2252 -0.6316 3.2087
H 1.8321 -1.8585 2.4624
H -2.8178 0.0335 -0.7515
N 2.4204 -1.8685 -3.0449
H -2.1927 -1.6056 -2.4909
C -1.4630 0.4355 1.5876
N -0.3158 -2.0021 -1.7278
H -1.2179 0.8856 3.6433
H 2.3909 -1.5914 -4.0164
H 0.5685 3.3834 -0.2870
H -2.4776 2.4252 -0.3506

**CC(C)[C@]12CCCN[C@H](C(=O)c3nnn[nH]3)N[C@@H]1NC2, C12H21N7O**

Vibrational wavenumbers, cm⁻¹: 31, 49, 81, 87, 120, 120, 163, 169, 199, 211, 218, 232, 246, 261, 272, 307, 314, 337, 368, 403, 409, 414, 446, 480, 503, 513, 550, 573, 626, 667, 694, 698, 719, 752, 796, 824, 837, 846, 882, 897, 935, 939, 945, 948, 975, 992, 1006, 1018, 1022, 1034, 1063, 1071, 1073, 1085, 1091, 1117, 1142, 1152, 1157, 1161, 1177, 1192, 1194, 1214, 1226, 1239, 1245, 1277, 1292, 1302, 1322, 1339, 1344, 1362, 1368, 1378, 1380, 1394, 1401, 1407, 1413, 1424, 1434, 1441, 1482, 1486, 1488, 1494, 1498, 1504, 1515, 1519, 1524, 1538, 1544, 1771, 2939, 2974, 2987, 3010, 3025, 3029, 3032, 3038, 3044, 3064, 3071, 3086, 3093, 3100, 3110, 3125, 3138, 3504, 3523, 3536, 3543
Zero-point energy: 220.6 kcal/mol
Entropy at 298.15 K (vibrations below 60 cm^-1 counted as 60): 561.8 J/(mol K)
Rotational constants (GHz): 0.621, 0.217, 0.188

41
CC(C)[C@]12CCCN[C@H](C(=O)c3nnn[nH]3)N[C@@H]1NC2 C12H21N7O
N -1.2854 -1.8271 0.9271
H 2.7721 -2.5735 1.2388
H 3.5572 -1.0985 1.7912
N -4.6488 3.6769 0.9460
N -3.4227 1.9709 0.8660
C 1.8122 -0.3661 -2.0346
H 0.6615 2.5647 -1.3583
C -2.7598 2.9721 0.2669
H 0.0704 -0.3123 2.5788
C 0.5952 -1.4265 0.0064
O -0.7844 3.8751 -0.6077
H 1.9829 -2.3785 -1.3220
H -3.0662 1.0351 1.0183
H -0.5209 0.8270 1.1199
H 0.4376 -2.0116 -2.0398
N -3.5195 4.0505 0.3067
H -2.1969 -2.2232 0.7367
H 1.0220 -1.7385 2.8920
H 2.6216 0.0405 -1.4262
N 0.4493 1.5875 -1.2102
C -0.9090 1.4839 -0.7563
H -0.3400 -3.4041 -0.2246
H -1.2672 -0.9453 -1.0259
C 2.9110 -1.5128 1.0178
C -0.1256 -2.6788 0.5648
C 1.2105 -1.6084 -1.3767
C 1.0638 -0.7374 2.4621
C -0.8388 -0.8093 -0.0239
N -1.1267 0.5580 0.3517
H 1.7624 -0.1536 3.0614
H -1.5792 1.1418 -1.5622
H 3.4370 -1.4332 0.0687
C -1.4184 2.8776 -0.3661
H 1.3412 1.4282 -3.0792
C 0.8470 0.7729 -2.3609
H -0.0389 0.3701 -2.8677
H 1.7305 0.2422 0.6773
H 2.2637 -0.6855 -2.9774
N -4.5969 2.4263 1.2958
H 0.3302 -3.1923 1.4100
C 1.5660 -0.7848 1.0155

**CC(C)[C@]12CCCN[C@@H](C(=O)c3nnn[nH]3)N[C@H]1NC2, C12H21N7O**

Vibrational wavenumbers, cm⁻¹: 20, 61, 73, 87, 100, 116, 140, 162, 178, 192, 224, 231, 256, 259, 279, 292, 310, 329, 353, 362, 397, 403, 459, 466, 498, 523, 547, 601, 626, 629, 700, 722, 740, 797, 819, 828, 849, 864, 874, 897, 930, 932, 935, 945, 964, 982, 1000, 1009, 1015, 1017, 1048, 1065, 1076, 1088, 1101, 1111, 1134, 1145, 1154, 1161, 1165, 1201, 1214, 1224, 1231, 1235, 1252, 1288, 1305, 1309, 1327, 1339, 1347, 1352, 1362, 1372, 1389, 1402, 1403, 1407, 1410, 1426, 1437, 1443, 1472, 1484, 1491, 1501, 1505, 1508, 1512, 1519, 1523, 1536, 1543, 1767, 2997, 3002, 3020, 3031, 3032, 3033, 3034, 3037, 3040, 3064, 3082, 3084, 3087, 3107, 3108, 3110, 3113, 3462, 3506, 3534, 3550
Zero-point energy: 220.6 kcal/mol
Entropy at 298.15 K (vibrations below 60 cm^-1 counted as 60): 567.7 J/(mol K)
Rotational constants (GHz): 0.845, 0.193, 0.178

41
CC(C)[C@]12CCCN[C@@H](C(=O)c3nnn[nH]3)N[C@H]1NC2 C12H21N7O
C 1.6375 -1.4361 0.6260
N 1.6483 4.5708 -2.3352
C -0.7393 -1.2334 -1.4018
H -2.5836 -0.3324 2.1832
H -1.0640 0.7334 -2.1620
H 0.1178 -1.8017 -1.7637
H 0.0319 -1.1637 2.0122
H 0.0346 -2.7029 1.1812
H 1.7933 -1.7212 -0.4191
N -0.3225 1.2614 0.8184
C -2.3867 -3.2641 0.3351
N 2.9554 3.0607 -1.5256
N 1.8977 0.9420 -0.1487
C -2.3096 -1.7569 0.5582
H -0.9313 1.9993 1.1438
H -2.0835 -3.5373 -0.6763
H 1.9996 0.3077 1.8455
H 3.2628 2.2189 -1.0492
N 2.9201 4.7755 -2.7401
N -0.5414 0.2372 -1.4523
C -0.9630 -1.1538 0.1274
H 1.2959 2.4905 1.0824
C 0.1731 -1.6299 1.0348
C 0.5476 2.8665 -0.8525
C -1.0637 0.3878 -0.0758
C 2.2673 -0.0652 0.8558
H -3.4079 -3.6148 0.4832
H -2.1108 0.6990 -0.0504
H -1.6321 -1.5735 -1.9296
H 1.5081 0.4663 -0.9575
H 3.3522 -0.1843 0.8346
H -2.0276 -1.9214 2.7051
H -3.0600 -1.2967 -0.0950
N 3.7169 3.8653 -2.2617
C -2.6737 -1.4032 1.9966
O -0.5884 3.2030 -1.0856
H -1.7527 -3.8070 1.0358
C 0.8736 1.8721 0.2806
C 1.6858 3.4900 -1.5779
H 2.2229 -2.1498 1.2100
H -3.7007 -1.6982 2.2105

**CC(C)[C@]12CCCN[C@@H](C(=O)c3nnn[nH]3)N[C@@H]1NC2, C12H21N7O**

Vibrational wavenumbers, cm⁻¹: 34, 52, 70, 102, 107, 113, 131, 180, 202, 213, 234, 244, 254, 268, 283, 299, 320, 338, 353, 367, 403, 408, 447, 486, 509, 530, 553, 596, 630, 664, 695, 704, 719, 759, 796, 813, 844, 872, 886, 902, 914, 926, 939, 964, 977, 991, 1005, 1009, 1027, 1032, 1064, 1074, 1077, 1084, 1089, 1107, 1121, 1152, 1156, 1159, 1178, 1185, 1199, 1211, 1227, 1229, 1255, 1272, 1288, 1299, 1330, 1332, 1348, 1354, 1363, 1373, 1385, 1390, 1403, 1407, 1414, 1421, 1424, 1442, 1486, 1493, 1494, 1498, 1506, 1512, 1520, 1523, 1528, 1529, 1546, 1775, 2978, 3017, 3024, 3030, 3033, 3034, 3043, 3045, 3060, 3063, 3078, 3085, 3096, 3103, 3111, 3120, 3150, 3443, 3514, 3518, 3522
Zero-point energy: 220.8 kcal/mol
Entropy at 298.15 K (vibrations below 60 cm^-1 counted as 60): 562.5 J/(mol K)
Rotational constants (GHz): 0.522, 0.264, 0.217

41
CC(C)[C@]12CCCN[C@@H](C(=O)c3nnn[nH]3)N[C@@H]1NC2 C12H21N7O
H -2.1867 -0.5714 0.5186
H 3.2843 -1.0071 1.5460
H 0.4038 -3.2164 -1.5057
N 0.5063 3.2251 -0.8491
C -0.9099 -1.7183 -2.1788
C 1.2657 -0.3993 1.0804
H -0.4075 -1.6265 -3.1501
H -2.2157 -0.1935 -2.5682
H 2.4646 1.2484 1.7666
C 0.1317 -2.2134 -1.1712
C -1.3210 0.0025 0.8602
N -1.3934 0.2828 2.2998
H 2.0553 -1.8849 2.4500
O -1.5706 1.7584 -3.3606
N 1.1058 4.7655 -2.1499
C 1.4749 0.8342 1.9614
H -1.9947 1.6392 -0.0875
C -0.0542 2.9860 -2.0459
C -0.8040 0.6237 -1.3917
N 0.3172 3.9421 -2.8750
H -1.4359 -1.8550 2.6772
H 0.2466 0.3251 -1.3716
H -2.3388 0.3414 2.6565
C -0.8875 1.7997 -2.3673
C -0.2936 -2.2875 0.3022
H -1.6780 -2.4849 -2.2894
N 1.2187 4.3468 -0.9246
H 0.2987 -3.0608 0.7938
H 0.7232 1.5991 1.7928
H 0.3508 2.6951 0.0022
C 2.2956 -1.4590 1.4736
H 1.4929 -0.0948 0.0556
N -1.6131 -0.4864 -1.8090
H 1.4297 0.5763 3.0193
N -1.1123 1.1336 -0.0372
H -0.0237 -1.0231 3.3730
C -0.1623 -0.9901 1.1040
C -0.7332 -1.0278 2.5472
H -1.3336 -2.6197 0.3585
H 2.3546 -2.2749 0.7553
H 1.0495 -1.6300 -1.2613